Bonds broken and formed, calculated (isolated molecules, 298.15 K, bond dissociation enthalpies in kcal/mol, ±0.5 kcal/mol)

CCCC(O)CC=[N+]=[N-] + hydrogen, [H][H] -> methane, C + CCC(O)CC=[N+]=[N-]: ΔH -12.6 kcal/mol
  broken: C-C in CCCC(O)CC=[N+]=[N-] 89.5, H-H in hydrogen, [H][H] 104.1
  formed: C-H in methane, C 104.7, C-H in CCC(O)CC=[N+]=[N-] 101.5

CCCC(O)CCN + hydrogen chloride, Cl -> CCC(Cl)C(O)CCN + hydrogen, [H][H]: ΔH 14.8 kcal/mol
  broken: C-H in CCCC(O)CCN 100.6, Cl-H in hydrogen chloride, Cl 103.0
  formed: C-Cl in CCC(Cl)C(O)CCN 84.7, H-H in hydrogen, [H][H] 104.1

CCCC(O)COC(C)=O + methane, C -> CCCC(C)COC(C)=O + water, O: ΔH -5.7 kcal/mol
  broken: C-O in CCCC(O)COC(C)=O 96.8, C-H in methane, C 104.7
  formed: C-C in CCCC(C)COC(C)=O 88.6, O-H in water, O 118.6

CCCC(O)COS(C)(=O)=O + ammonia, N -> CS(=O)(=O)OCC(O)CN + ethane, CC: ΔH 6.2 kcal/mol
  broken: C-C in CCCC(O)COS(C)(=O)=O 89.5, N-H in ammonia, N 107.2
  formed: C-N in CS(=O)(=O)OCC(O)CN 89.5, C-H in ethane, CC 101.0

CCCC(O)CS + hydrogen peroxide, OO -> OCCC(O)CS + methanol, CO: ΔH -47.2 kcal/mol
  broken: C-C in CCCC(O)CS 89.1, O-O in hydrogen peroxide, OO 50.1
  formed: C-O in OCCC(O)CS 94.6, C-O in methanol, CO 91.8

CN(C)CC(O)C[N+](=O)[O-] + hydrogen chloride, Cl -> CN(C)CCl + O=[N+]([O-])CCO: ΔH 4.9 kcal/mol
  broken: C-C in CN(C)CC(O)C[N+](=O)[O-] 78.3, Cl-H in hydrogen chloride, Cl 103.0
  formed: C-Cl in CN(C)CCl 81.9, C-H in O=[N+]([O-])CCO 94.5